## Electron affinities of radicals (calculated, gas phase, 298.15 K, from a machine-learned potential, ±0.02 eV)

| radical | anion | electron affinity (eV) |
| --- | --- | --- |
| [CH2]S(=O)(=O)CC(=O)COC(F)(F)F | [CH2-]S(=O)(=O)CC(=O)COC(F)(F)F | 2.871 |
| CS(=O)(=O)[CH]C(=O)COC(F)(F)F | CS(=O)(=O)[CH-]C(=O)COC(F)(F)F | 3.606 |
| CS(=O)(=O)CC(=O)[CH]OC(F)(F)F | CS(=O)(=O)CC(=O)[CH-]OC(F)(F)F | 2.847 |
| O=C([CH]O)C=CCCl | O=C(C=CCCl)[CH-]O | 1.997 |
| [O]CC(=O)C=CCCl | O=C(C=CCCl)C[O-] | 2.543 |
| [O]C(O)(Cc1ccccc1)c1ccncc1 | [O-]C(O)(Cc1ccccc1)c1ccncc1 | 3.187 |
| COC(=O)[C]1CCCC1c1ccccc1 | COC(=O)[C-]1CCCC1c1ccccc1 | 1.591 |
| CN(C)C1CCCC(C([O])=O)O1 | CN(C)C1CCCC(C(=O)[O-])O1 | 3.665 |
| [CH2]C(=O)Nc1ccccc1C#N | [CH2-]C(=O)Nc1ccccc1C#N | 2.288 |
| CC(=O)[N]c1ccccc1C#N | CC(=O)[N-]c1ccccc1C#N | 3.204 |
| CC(C)(C)[CH]S(=O)(=O)NCC1CC1 | CC(C)(C)[CH-]S(=O)(=O)NCC1CC1 | 2.022 |
| CC(C)(C)CS(=O)(=O)[N]CC1CC1 | CC(C)(C)CS(=O)(=O)[N-]CC1CC1 | 3.004 |
| [NH]Nc1cccc2cc(SC3CCC4SCCC4C3)nnc12 | [NH-]Nc1cccc2cc(SC3CCC4SCCC4C3)nnc12 | 1.586 |
| N[N]c1cccc2cc(SC3CCC4SCCC4C3)nnc12 | N[N-]c1cccc2cc(SC3CCC4SCCC4C3)nnc12 | 1.812 |